Computed bond strengths (gas phase, 298.15 K, ±2 kJ/mol)

**CS(=O)(=O)N1CCN([N+](=O)[O-])CC1**

| bond | radicals formed | bond dissociation enthalpy (kJ/mol) |
| --- | --- | --- |
| C-S | [CH3] + O=[N+]([O-])N1CCN([S](=O)=O)CC1 | 311.8 |
| N-S | C[S](=O)=O + O=[N+]([O-])N1CC[N]CC1 | 298.2 |
| C-H | [CH2]S(=O)(=O)N1CCN([N+](=O)[O-])CC1 + [H] | 433.8 |
| C-H | CS(=O)(=O)N1[CH]CN([N+](=O)[O-])CC1 + [H] | 399.5 |
| C-H | CS(=O)(=O)N1C[CH]N([N+](=O)[O-])CC1 + [H] | 398.9 |
| N-N | CS(=O)(=O)N1CC[N]CC1 + O=[N+][O-] | 200.3 |

**CCC(=O)OCC(=O)OC**

| bond | radicals formed | bond dissociation enthalpy (kJ/mol) |
| --- | --- | --- |
| C-C | [CH3] + [CH2]C(=O)OCC(=O)OC | 363.9 |
| C-C | [CH2]C + COC(=O)CO[C]=O | 398.9 |
| C-O | CC[C]=O + COC(=O)C[O] | 426.8 |
| C-O | CCC([O])=O + [CH2]C(=O)OC | 348.7 |
| C-C | [CH2]OC(=O)CC + CO[C]=O | 380.9 |
| C-O | CCC(=O)OC[C]=O + C[O] | 420.4 |
| C-O | CCC(=O)OCC([O])=O + [CH3] | 375.2 |
| C-H | [CH2]CC(=O)OCC(=O)OC + [H] | 426.4 |
| C-H | C[CH]C(=O)OCC(=O)OC + [H] | 392.5 |
| C-H | CCC(=O)O[CH]C(=O)OC + [H] | 389.5 |
| C-H | [CH2]OC(=O)COC(=O)CC + [H] | 418.1 |

**CSc1ncco1**

| bond | radicals formed | bond dissociation enthalpy (kJ/mol) |
| --- | --- | --- |
| C-S | [CH3] + [S]c1ncco1 | 287.1 |
| C-S | C[S] + [c]1ncco1 | 393.5 |
| C-H | [CH2]Sc1ncco1 + [H] | 401.7 |
| C-H | CSc1n[c]co1 + [H] | 497.8 |
| C-H | CSc1nc[c]o1 + [H] | 509.2 |